# Reaction energies (computed, gas phase, 298.15 K, ±0.03 eV)

{"reaction": "O=C(COc1ccccc1)Oc1ccccc1 + nitric acid, O[N+](=O)[O-] = O=C(COc1ccccc1)Oc1ccccc1[N+](=O)[O-] + water, O", "heat_of_reaction_ev": -1.142, "gibbs_energy_of_reaction_ev": -1.059, "log10_k": 17.9}
{"reaction": "O=C(CS)Oc1ccccc1 + nitric acid, O[N+](=O)[O-] = O=C(CS)Oc1ccccc1[N+](=O)[O-] + water, O", "heat_of_reaction_ev": -1.136, "gibbs_energy_of_reaction_ev": -1.062, "log10_k": 18.0}
{"reaction": "O=C(O)CCC(=O)Oc1ccccc1 + chlorine, ClCl = O=C(O)CCC(=O)Oc1ccccc1Cl + hydrogen chloride, Cl", "heat_of_reaction_ev": -1.229, "gibbs_energy_of_reaction_ev": -1.197, "log10_k": 20.2}
{"reaction": "bromobenzene, Brc1ccccc1 + chlorine, ClCl = Clc1ccc(Br)cc1 + hydrogen chloride, Cl", "heat_of_reaction_ev": -1.245, "gibbs_energy_of_reaction_ev": -1.226, "log10_k": 20.7}
{"reaction": "phenyl acetate, CC(=O)Oc1ccccc1 + chlorine, ClCl = O=C(CCl)Oc1ccccc1 + hydrogen chloride, Cl", "heat_of_reaction_ev": -0.986, "gibbs_energy_of_reaction_ev": -0.946, "log10_k": 16.0}
{"reaction": "acetophenone, CC(=O)c1ccccc1 + methanol, CO = COC(C)(O)c1ccccc1", "heat_of_reaction_ev": -0.307, "gibbs_energy_of_reaction_ev": 0.263, "log10_k": -4.4}
{"reaction": "tert-butylbenzene, CC(C)(C)c1ccccc1 + chlorine, ClCl = CC(C)(C)c1ccc(Cl)cc1 + hydrogen chloride, Cl", "heat_of_reaction_ev": -1.286, "gibbs_energy_of_reaction_ev": -1.267, "log10_k": 21.4}
{"reaction": "dimethylaminobenzene, CN(C)c1ccccc1 + chlorine, ClCl = CN(CCl)c1ccccc1 + hydrogen chloride, Cl", "heat_of_reaction_ev": -1.445, "gibbs_energy_of_reaction_ev": -1.418, "log10_k": 24.0}
{"reaction": "methoxymethylbenzene, COCc1ccccc1 + chlorine, ClCl = COC(Cl)c1ccccc1 + hydrogen chloride, Cl", "heat_of_reaction_ev": -1.453, "gibbs_energy_of_reaction_ev": -1.425, "log10_k": 24.1}
{"reaction": "dimethoxyphosphorylbenzene, COP(=O)(OC)c1ccccc1 + water, O = methanol, CO + COP(=O)(O)c1ccccc1", "heat_of_reaction_ev": 0.140, "gibbs_energy_of_reaction_ev": 0.100, "log10_k": -1.7}
{"reaction": "(4-methoxyphenyl)benzene, COc1ccc(-c2ccccc2)cc1 + chlorine, ClCl = ClCOc1ccc(-c2ccccc2)cc1 + hydrogen chloride, Cl", "heat_of_reaction_ev": -1.307, "gibbs_energy_of_reaction_ev": -1.273, "log10_k": 21.5}
{"reaction": "dimethylphosphinobenzene, CP(C)c1ccccc1 + chlorine, ClCl = CP(CCl)c1ccccc1 + hydrogen chloride, Cl", "heat_of_reaction_ev": -1.171, "gibbs_energy_of_reaction_ev": -1.139, "log10_k": 19.3}